Computed conformers (isolated molecules, atoms numbered as in the SMILES, hydrogens last, from a machine-learned potential, ±0.1 kcal/mol)

CN(C)c1ccc(C(=O)O)cc1

conformer	shape	energy above the lowest (kcal/mol)
1	C1-N2-C4-C5 168°; C6-C7-C8-O9 180°; C7-C8-O10-H21 180°	0.00
2	C1-N2-C4-C5 -166°; C6-C7-C8-O9 13°; C7-C8-O10-H21 6°	5.94

C=C[C@H]1C[C@H]2NCCC[C@H]2CC[C@H]1C(=O)OC

conformer	shape	energy above the lowest (kcal/mol)
1	C1-C2-C3-C4 125°; C12-C13-C14-O15 102°; C13-C14-O16-C17 177°; C4 on C5 axial; C11 on C10 equatorial	0.00
2	C1-C2-C3-C4 -11°; C12-C13-C14-O15 87°; C13-C14-O16-C17 177°; C4 on C5 axial; C11 on C10 equatorial	0.99
3	C1-C2-C3-C4 -7°; C12-C13-C14-O15 -85°; C13-C14-O16-C17 180°; C4 on C5 axial; C11 on C10 equatorial	1.96
4	C1-C2-C3-C4 -144°; C12-C13-C14-O15 -81°; C13-C14-O16-C17 180°; C4 on C5 axial; C11 on C10 equatorial	2.12
5	C1-C2-C3-C4 119°; C12-C13-C14-O15 21°; C13-C14-O16-C17 -174°; C4 on C5 equatorial; C11 on C10 axial	2.38

C=C[C@H]1C[C@H]2NCCC[C@H]2CC[C@@H]1C(=O)OC

conformer	shape	energy above the lowest (kcal/mol)
1	C1-C2-C3-C4 123°; C12-C13-C14-O15 110°; C13-C14-O16-C17 -177°; C4 on C5 equatorial; C11 on C10 axial	0.00
2	C1-C2-C3-C4 -128°; C12-C13-C14-O15 -84°; C13-C14-O16-C17 -177°; C4 on C5 equatorial; C11 on C10 axial	0.60
3	C1-C2-C3-C4 -118°; C12-C13-C14-O15 -80°; C13-C14-O16-C17 -177°; C4 on C5 axial; C11 on C10 equatorial	0.84
4	C1-C2-C3-C4 120°; C12-C13-C14-O15 106°; C13-C14-O16-C17 -180°; C4 on C5 axial; C11 on C10 equatorial	0.85
5	C1-C2-C3-C4 -10°; C12-C13-C14-O15 -88°; C13-C14-O16-C17 -176°; C4 on C5 axial; C11 on C10 equatorial	1.01

C=C[C@H]1C[C@H]2NCCC[C@@H]2CC[C@@H]1C(=O)OC

conformer	shape	energy above the lowest (kcal/mol)
1	C1-C2-C3-C4 -13°; C12-C13-C14-O15 -95°; C13-C14-O16-C17 -176°; C4 on C5 equatorial; C11 on C10 equatorial	0.00
2	C1-C2-C3-C4 -9°; C12-C13-C14-O15 -98°; C13-C14-O16-C17 -177°; C4 on C5 equatorial; C11 on C10 equatorial	1.17
3	C1-C2-C3-C4 -118°; C12-C13-C14-O15 -80°; C13-C14-O16-C17 -178°; C4 on C5 equatorial; C11 on C10 equatorial	1.78

CC(C)CO[C@H](CCO)Cc1cccc(Oc2nnon2)n1

conformer	shape	energy above the lowest (kcal/mol)
1	C1-C2-C4-O5 178°; C2-C4-O5-C6 -164°; C4-O5-C6-C7 -83°; O5-C6-C7-C8 -57°; C6-C7-C8-O9 65°; hydrogen bond O9-H···O5 1.97 Å	0.00
2	C1-C2-C4-O5 -177°; C2-C4-O5-C6 77°; C4-O5-C6-C7 -158°; O5-C6-C7-C8 54°; C6-C7-C8-O9 -77°; hydrogen bond O9-H···O5 1.99 Å	0.17
3	C1-C2-C4-O5 177°; C2-C4-O5-C6 175°; C4-O5-C6-C7 -150°; O5-C6-C7-C8 68°; C6-C7-C8-O9 59°	1.58
4	C1-C2-C4-O5 63°; C2-C4-O5-C6 81°; C4-O5-C6-C7 -147°; O5-C6-C7-C8 168°; C6-C7-C8-O9 -67°; hydrogen bond O9-H···N18 2.25 Å	1.89
5	C1-C2-C4-O5 -61°; C2-C4-O5-C6 179°; C4-O5-C6-C7 -152°; O5-C6-C7-C8 65°; C6-C7-C8-O9 64°	5.38

O=C/C(O)=C/C(=O)Cc1ccc(F)cc1

conformer	shape	energy above the lowest (kcal/mol)
1	O1-C2-C3-O4 179°; C2-C3-O4-H17 -180°; C3-C5-C6-O7 1°; C5-C6-C8-C9 -71°; C6-C8-C9-C10 -69°; hydrogen bond O4-H···O7 1.69 Å	0.00
2	O1-C2-C3-O4 -179°; C2-C3-O4-H17 -180°; C3-C5-C6-O7 0°; C5-C6-C8-C9 -75°; C6-C8-C9-C10 -71°; hydrogen bond O4-H···O7 1.70 Å	0.02
3	O1-C2-C3-O4 179°; C2-C3-O4-H17 -180°; C3-C5-C6-O7 0°; C5-C6-C8-C9 -66°; C6-C8-C9-C10 113°; hydrogen bond O4-H···O7 1.69 Å	0.02
4	O1-C2-C3-O4 180°; C2-C3-O4-H17 -180°; C3-C5-C6-O7 0°; C5-C6-C8-C9 170°; C6-C8-C9-C10 87°; hydrogen bond O4-H···O7 1.70 Å	0.94
5	O1-C2-C3-O4 -1°; C2-C3-O4-H17 180°; C3-C5-C6-O7 -1°; C5-C6-C8-C9 54°; C6-C8-C9-C10 -115°; hydrogen bond O4-H···O7 1.73 Å	1.25